Computed tautomeric equilibria (isolated molecules, 298.15 K, ±0.5 kcal/mol)

tautomer A: tautomer B; ΔH (A to B) (kcal/mol); ΔG (A to B) (kcal/mol)
CCc1cccc(C(=O)Cc2ccccc2)c1: CCc1cccc(C(O)=Cc2ccccc2)c1; 7.7; 7.6
CC(=O)OC1CCC(C#N)C1=O: C=C(O)OC1=C(O)C(C#N)CC1; 33.8; 34.2
CC(=O)OC1CCC(C#N)C1=O: C=C(O)OC1CCC(C#N)C1=O; 26.9; 27.7
CC(=O)OC1CCC(C#N)C1=O: C=C(O)OC1CCC(C#N)=C1O; 28.9; 28.8
CC(=O)OC1CCC(C#N)C1=O: CC(=O)OC1=C(O)C(C#N)CC1; 7.9; 7.6
CS(=O)(=O)c1cnccc1N: CS(=O)(=O)c1c[nH]ccc1=N; 17.0; 16.8
C[Si](C)(C)CC(=O)OO: C[Si](C)(C)C=C(O)OO; 27.5; 26.8
C=CCc1ccnc(-c2ccc([N+](=O)[O-])cc2)n1: CC=Cc1ccnc(-c2ccc([N+](=O)[O-])cc2)n1; -5.3; -5.5
C=CCc1ccnc(-c2ccc([N+](=O)[O-])cc2)n1: C=CC=C1C=CNC(c2ccc([N+](=O)[O-])cc2)=N1; 14.1; 14.2
C=CCc1ccnc(-c2ccc([N+](=O)[O-])cc2)n1: C=CC=C1C=CN=C(c2ccc([N+](=O)[O-])cc2)N1; 13.6; 13.6
Nc1ccc(CC(=O)c2ccccc2)cc1: Nc1ccc(C=C(O)c2ccccc2)cc1; 7.1; 7.2